**Calculated tautomeric equilibria (isolated molecules, 298.15 K, machine-learned potential, ±3 kJ/mol)**

| tautomer A | tautomer B | ΔH (A to B) (kJ/mol) | ΔG (A to B) (kJ/mol) | B at equilibrium (%) |
| --- | --- | --- | --- | --- |
| O=[N+]([O-])c1ccc2ccc(S)cc2n1 | O=[N+]([O-])c1ccc2c(n1)CC(=S)C=C2 | 69.8 | 69.4 | <1 |
| O=[N+]([O-])c1ccc2ccc(S)cc2n1 | O=[N+]([O-])c1ccc2ccc(=S)cc-2[nH]1 | 71.9 | 73.7 | <1 |